# Computed conformers of C/C=N\C(=O)CC (gas phase, atoms numbered as in the SMILES, hydrogens last, machine-learned potential, ±0.1 kcal/mol)

conformer	shape	relative energy (kcal/mol)
1	C2-N3-C4-O5 75°; N3-C4-C6-C7 -178°	0.00
2	C2-N3-C4-O5 72°; N3-C4-C6-C7 64°	0.71
3	C2-N3-C4-O5 70°; N3-C4-C6-C7 -82°	1.09

16
C/C=N\C(=O)CC conformer 1, 0.00 kcal/mol
C 0.61 -0.12 -2.34
C 0.62 -1.37 -1.51
N 0.10 -1.54 -0.37
C -0.62 -0.50 0.26
O -1.74 -0.20 -0.08
C 0.10 0.10 1.44
C -0.71 1.18 2.13
H 1.63 0.15 -2.60
H 0.12 0.70 -1.84
H 0.09 -0.32 -3.28
H 1.13 -2.23 -1.94
H 0.35 -0.71 2.12
H 1.06 0.48 1.08
H -0.16 1.58 2.98
H -1.66 0.79 2.48
H -0.93 2.00 1.45

16
C/C=N\C(=O)CC conformer 2, 0.71 kcal/mol
C -0.13 -1.98 -0.72
C 1.04 -1.46 0.06
N 1.04 -0.52 0.91
C -0.15 0.14 1.28
O -0.99 -0.39 1.97
C -0.22 1.57 0.83
C -0.22 1.70 -0.69
H 0.08 -1.90 -1.79
H -0.26 -3.04 -0.50
H -1.05 -1.46 -0.48
H 2.00 -1.94 -0.13
H 0.64 2.10 1.24
H -1.12 2.00 1.26
H 0.69 1.28 -1.12
H -1.07 1.18 -1.13
H -0.28 2.74 -0.99

16
C/C=N\C(=O)CC conformer 3, 1.09 kcal/mol
C 1.13 1.91 -1.38
C 0.45 0.64 -1.79
N -0.28 -0.11 -1.07
C -0.59 0.22 0.26
O -1.33 1.14 0.54
C -0.07 -0.76 1.28
C -1.01 -1.96 1.39
H 2.20 1.83 -1.57
H 0.76 2.73 -1.99
H 0.96 2.15 -0.33
H 0.61 0.32 -2.81
H 0.00 -0.24 2.23
H 0.92 -1.10 0.98
H -0.65 -2.66 2.14
H -1.09 -2.48 0.44
H -2.01 -1.63 1.69